Conformers of CC(C)(C)CC(=O)/N=C\C1CCC1, calculated (isolated molecules, atoms numbered as in the SMILES, hydrogens last, from a machine-learned potential, ±0.4 kJ/mol):

conformer: shape | ΔE (kJ/mol)
- 1: C1-C2-C5-C6 -60°; C2-C5-C6-O7 -6°; C5-C6-N8-C9 -107°; N8-C9-C10-C11 144° | 0.0
- 2: C1-C2-C5-C6 64°; C2-C5-C6-O7 -8°; C5-C6-N8-C9 -102°; N8-C9-C10-C11 127° | 0.1
- 3: C1-C2-C5-C6 59°; C2-C5-C6-O7 77°; C5-C6-N8-C9 -115°; N8-C9-C10-C11 144° | 1.0
- 4: C1-C2-C5-C6 173°; C2-C5-C6-O7 71°; C5-C6-N8-C9 -115°; N8-C9-C10-C11 135° | 1.1
- 5: C1-C2-C5-C6 -60°; C2-C5-C6-O7 -3°; C5-C6-N8-C9 88°; N8-C9-C10-C11 34° | 4.8